Proton affinities (calculated, isolated molecules, 298.15 K, ±2 kJ/mol)

C=CC(OC=CCO)c1ccc(Cl)cc1

{"ion_formed": "C=CC([OH+]C=CCO)c1ccc(Cl)cc1", "atom": "O", "proton_affinity_kj_per_mol": 822}

C#Cc1nnc(CN)o1

{"ion_formed": "C#Cc1n[nH+]c(CN)o1", "atom": "N", "proton_affinity_kj_per_mol": 901}
{"ion_formed": "C#Cc1[nH+]nc(CN)o1", "atom": "N", "proton_affinity_kj_per_mol": 880}
{"ion_formed": "C#Cc1nnc(C[NH3+])o1", "atom": "N", "proton_affinity_kj_per_mol": 879}